Bond dissociation enthalpy by substituent, calculated (isolated molecules, 298.15 K, from a machine-learned potential, ±0.5 kcal/mol)

substituent,molecule,product,bond dissociation enthalpy (kcal/mol)
chloro,OC(Cl)c1ccccc1,OC(Cl)c1c[c]ccc1 + [H],112.8
cyclopropyl,OC(c1ccccc1)C1CC1,OC(c1c[c]ccc1)C1CC1 + [H],112.4
mercapto,OC(S)c1ccccc1,OC(S)c1c[c]ccc1 + [H],112.8
trimethylsilyl,C[Si](C)(C)C(O)c1ccccc1,C[Si](C)(C)C(O)c1c[c]ccc1 + [H],112.4
phenoxy,OC(Oc1ccccc1)c1ccccc1,OC(Oc1ccccc1)c1c[c]ccc1 + [H],112.6
vinyl,C=CC(O)c1ccccc1,C=CC(O)c1c[c]ccc1 + [H],112.4
dimethylamino,CN(C)C(O)c1ccccc1,CN(C)C(O)c1c[c]ccc1 + [H],112.6
methoxycarbonyl,COC(=O)C(O)c1ccccc1,COC(=O)C(O)c1c[c]ccc1 + [H],112.7